## Enthalpies of homolysis of O=[N+]([O-])C1CCOCN1 (calculated, gas phase, 298.15 K, some bonds left out, ±2 kJ/mol)

| bond | radicals formed | enthalpy of homolysis (kJ/mol) |
| --- | --- | --- |
| N-H | O=[N+]([O-])C1CCOC[N]1 + hydrogen atom, [H] | 424 |
| C-H | O=[N+]([O-])C1C[CH]OCN1 + hydrogen atom, [H] | 405 |
| C-H | O=[N+]([O-])C1CCO[CH]N1 + hydrogen atom, [H] | 391 |
| C-N | O=[N+][O-] + [CH]1CCOCN1 | 246 |